**Conformers (computed, isolated molecules, atoms numbered as in the SMILES, hydrogens last, ±0.1 kcal/mol)**

**NC(=O)[C@H]1C[C@@](CC(F)(F)F)(C(=O)CF)NO1**

conformer: shape, relative energy (kcal/mol)
1: H18-N1-C2-O3 -171°; N1-C2-C4-C5 -147°; C5-C6-C7-C8 171°; C6-C7-C8-F9 54°; C5-C6-C12-O13 118°; hydrogen bond N16-H···O13 2.06 Å, 0.00
2: H18-N1-C2-O3 170°; N1-C2-C4-C5 -96°; C5-C6-C7-C8 175°; C6-C7-C8-F9 -67°; C5-C6-C12-O13 120°, 1.30
3: H18-N1-C2-O3 -7°; N1-C2-C4-C5 -146°; C5-C6-C7-C8 -67°; C6-C7-C8-F9 -66°; C5-C6-C12-O13 -104°, 3.26

**NC(=O)[C@H]1C[C@@H](CCC[C@H]2CCNC2)CN1**

1: H17-N1-C2-O3 -168°; N1-C2-C4-C5 -138°; C5-C6-C7-C8 -59°; C6-C7-C8-C9 -179°; C7-C8-C9-C10 -175°, 0.00
2: H17-N1-C2-O3 3°; N1-C2-C4-C5 -120°; C5-C6-C7-C8 -64°; C6-C7-C8-C9 -178°; C7-C8-C9-C10 179°, 0.17
3: H17-N1-C2-O3 176°; N1-C2-C4-C5 -122°; C5-C6-C7-C8 -180°; C6-C7-C8-C9 -178°; C7-C8-C9-C10 -64°, 0.80
4: H17-N1-C2-O3 -1°; N1-C2-C4-C5 -135°; C5-C6-C7-C8 176°; C6-C7-C8-C9 58°; C7-C8-C9-C10 57°, 0.83
5: H17-N1-C2-O3 -6°; N1-C2-C4-C5 -130°; C5-C6-C7-C8 -175°; C6-C7-C8-C9 177°; C7-C8-C9-C10 172°, 2.14

**NC(=O)[C@H]1C[C@H](CCO)N[C@H](CSC2CCCCCC2)N1**

1: H22-N1-C2-O3 179°; N1-C2-C4-C5 -110°; C5-C6-C7-C8 -167°; C6-C7-C8-O9 -48°; C7-C8-O9-H32 -65°, 0.00
2: H22-N1-C2-O3 -175°; N1-C2-C4-C5 36°; C5-C6-C7-C8 -74°; C6-C7-C8-O9 63°; C7-C8-O9-H32 68°; C2 on C4 axial; C7 on C6 equatorial; C12 on C11 equatorial, 2.62
3: H22-N1-C2-O3 -8°; N1-C2-C4-C5 43°; C5-C6-C7-C8 -63°; C6-C7-C8-O9 179°; C7-C8-O9-H32 63°; C2 on C4 axial; C7 on C6 equatorial; C12 on C11 equatorial, 3.51
4: H22-N1-C2-O3 -179°; N1-C2-C4-C5 -153°; C5-C6-C7-C8 -62°; C6-C7-C8-O9 -58°; C7-C8-O9-H32 -53°; hydrogen bond N10-H···O9 2.23 Å, 3.77

**NC(=O)[C@H]1C[C@H](CCO)N[C@@H](CSC2CCCCCC2)N1**

1: H22-N1-C2-O3 -164°; N1-C2-C4-C5 -160°; C5-C6-C7-C8 172°; C6-C7-C8-O9 68°; C7-C8-O9-H32 -46°; C2 on C4 axial; C7 on C6 equatorial; C12 on C11 axial; hydrogen bond O9-H···N10 2.01 Å, 0.00
2: H22-N1-C2-O3 176°; N1-C2-C4-C5 -147°; C5-C6-C7-C8 -170°; C6-C7-C8-O9 -51°; C7-C8-O9-H32 -174°; C2 on C4 equatorial; C7 on C6 axial; C12 on C11 equatorial, 3.54
3: H22-N1-C2-O3 3°; N1-C2-C4-C5 -146°; C5-C6-C7-C8 178°; C6-C7-C8-O9 -172°; C7-C8-O9-H32 -59°; C2 on C4 equatorial; C7 on C6 axial; C12 on C11 equatorial, 4.08
4: H22-N1-C2-O3 -178°; N1-C2-C4-C5 -116°; C5-C6-C7-C8 179°; C6-C7-C8-O9 179°; C7-C8-O9-H32 60°, 4.95
5: H22-N1-C2-O3 172°; N1-C2-C4-C5 87°; C5-C6-C7-C8 55°; C6-C7-C8-O9 -82°; C7-C8-O9-H32 -172°; C2 on C4 equatorial; C7 on C6 axial; C12 on C11 equatorial, 5.06

**NC(=O)[C@H]1C[C@@H](CCO)N[C@H](CSC2CCCCCC2)N1**

1: H22-N1-C2-O3 5°; N1-C2-C4-C5 -146°; C5-C6-C7-C8 -57°; C6-C7-C8-O9 -57°; C7-C8-O9-H32 180°; C2 on C4 equatorial; C7 on C6 equatorial; C12 on C11 axial, 0.00
2: H22-N1-C2-O3 175°; N1-C2-C4-C5 -152°; C5-C6-C7-C8 176°; C6-C7-C8-O9 50°; C7-C8-O9-H32 -76°; C2 on C4 equatorial; C7 on C6 equatorial; C12 on C11 axial, 0.05
3: H22-N1-C2-O3 6°; N1-C2-C4-C5 -153°; C5-C6-C7-C8 -58°; C6-C7-C8-O9 -57°; C7-C8-O9-H32 179°; C2 on C4 equatorial; C7 on C6 equatorial; C12 on C11 axial, 1.71
4: H22-N1-C2-O3 -169°; N1-C2-C4-C5 -139°; C5-C6-C7-C8 -178°; C6-C7-C8-O9 59°; C7-C8-O9-H32 -178°; C2 on C4 axial; C7 on C6 axial; C12 on C11 equatorial, 3.02
5: H22-N1-C2-O3 5°; N1-C2-C4-C5 -148°; C5-C6-C7-C8 -60°; C6-C7-C8-O9 -173°; C7-C8-O9-H32 -176°; C2 on C4 equatorial; C7 on C6 equatorial; C12 on C11 axial, 3.23

**NC(=O)[C@H]1C[C@@H](CCO)N[C@@H](CSC2CCCCCC2)N1**

1: H22-N1-C2-O3 172°; N1-C2-C4-C5 -146°; C5-C6-C7-C8 47°; C6-C7-C8-O9 57°; C7-C8-O9-H32 179°; C2 on C4 equatorial; C7 on C6 equatorial; C12 on C11 equatorial; hydrogen bond N10-H···O9 2.17 Å, 0.00
2: H22-N1-C2-O3 -6°; N1-C2-C4-C5 -102°; C5-C6-C7-C8 -64°; C6-C7-C8-O9 -57°; C7-C8-O9-H32 -63°; C2 on C4 equatorial; C7 on C6 equatorial; C12 on C11 equatorial, 1.13
3: H22-N1-C2-O3 5°; N1-C2-C4-C5 -149°; C5-C6-C7-C8 172°; C6-C7-C8-O9 50°; C7-C8-O9-H32 64°; C2 on C4 equatorial; C7 on C6 equatorial; C12 on C11 equatorial, 1.42
4: H22-N1-C2-O3 4°; N1-C2-C4-C5 -148°; C5-C6-C7-C8 59°; C6-C7-C8-O9 64°; C7-C8-O9-H32 -41°; C2 on C4 equatorial; C7 on C6 equatorial; C12 on C11 equatorial; hydrogen bond O9-H···N10 1.98 Å, 1.51
5: H22-N1-C2-O3 6°; N1-C2-C4-C5 -147°; C5-C6-C7-C8 -65°; C6-C7-C8-O9 -178°; C7-C8-O9-H32 59°; C2 on C4 equatorial; C7 on C6 equatorial; C12 on C11 equatorial, 1.75